Calculated conformers (isolated molecules, atoms numbered as in the SMILES, hydrogens last, ±0.4 kJ/mol):

**CCO[C@@](O)(C(F)F)[C@@H](O)c1[nH]nc2ncccc12**

conformer  shape                                                                                                                        ΔE (kJ/mol)
1          C1-C2-O3-C4 -162°; C2-O3-C4-O5 51°; O3-C4-O5-H25 73°; O3-C4-C6-F7 171°; O3-C4-C9-O10 167°; hydrogen bond O10-H···O5 2.08 Å   0.00
2          C1-C2-O3-C4 165°; C2-O3-C4-O5 -54°; O3-C4-O5-H25 90°; O3-C4-C6-F7 -77°; O3-C4-C9-O10 -62°; hydrogen bond N12-H···O5 2.11 Å   3.15
3          C1-C2-O3-C4 154°; C2-O3-C4-O5 -52°; O3-C4-O5-H25 -76°; O3-C4-C6-F7 -70°; O3-C4-C9-O10 -58°; hydrogen bond N12-H···O3 2.21 Å  4.14
4          C1-C2-O3-C4 152°; C2-O3-C4-O5 -50°; O3-C4-O5-H25 -76°; O3-C4-C6-F7 -56°; O3-C4-C9-O10 69°; hydrogen bond O5-H···O10 2.17 Å   4.55
5          C1-C2-O3-C4 169°; C2-O3-C4-O5 -65°; O3-C4-O5-H25 -47°; O3-C4-C6-F7 41°; O3-C4-C9-O10 175°; hydrogen bond N12-H···O3 2.22 Å   11.23

**CCO[C@@](O)(C(F)F)[C@H](O)c1[nH]nc2ncccc12**

conformer  shape                                                                                                                                                         ΔE (kJ/mol)
1          C1-C2-O3-C4 167°; C2-O3-C4-O5 -56°; O3-C4-O5-H25 -80°; O3-C4-C6-F7 161°; O3-C4-C9-O10 71°; hydrogen bond O5-H···O10 2.08 Å; hydrogen bond N12-H···O3 2.11 Å   0.00
2          C1-C2-O3-C4 -120°; C2-O3-C4-O5 -51°; O3-C4-O5-H25 -81°; O3-C4-C6-F7 167°; O3-C4-C9-O10 72°; hydrogen bond O5-H···O10 2.08 Å; hydrogen bond N12-H···O3 2.10 Å  5.59
3          C1-C2-O3-C4 162°; C2-O3-C4-O5 -56°; O3-C4-O5-H25 -72°; O3-C4-C6-F7 171°; O3-C4-C9-O10 178°                                                                    7.64
4          C1-C2-O3-C4 170°; C2-O3-C4-O5 -51°; O3-C4-O5-H25 87°; O3-C4-C6-F7 -78°; O3-C4-C9-O10 64°; hydrogen bond O10-H···O5 2.21 Å                                     9.11
5          C1-C2-O3-C4 169°; C2-O3-C4-O5 24°; O3-C4-O5-H25 73°; O3-C4-C6-F7 -78°; O3-C4-C9-O10 174°                                                                      12.74

**C=C(CN)CO/C=C\OC(C)=O**

conformer  shape                                                                                      ΔE (kJ/mol)
1          C1-C2-C3-N4 -7°; C2-C3-N4-H17 -69°; C1-C2-C5-O6 124°; C2-C5-O6-C7 -67°; C5-O6-C7-C8 167°   0.00
2          C1-C2-C3-N4 117°; C2-C3-N4-H17 170°; C1-C2-C5-O6 120°; C2-C5-O6-C7 167°; C5-O6-C7-C8 164°  0.93
3          C1-C2-C3-N4 7°; C2-C3-N4-H17 -171°; C1-C2-C5-O6 126°; C2-C5-O6-C7 175°; C5-O6-C7-C8 174°   3.27
4          C1-C2-C3-N4 -6°; C2-C3-N4-H17 174°; C1-C2-C5-O6 123°; C2-C5-O6-C7 174°; C5-O6-C7-C8 171°   4.05
5          C1-C2-C3-N4 125°; C2-C3-N4-H17 175°; C1-C2-C5-O6 5°; C2-C5-O6-C7 -176°; C5-O6-C7-C8 -2°    4.17